Calculated conformers (gas phase, atoms numbered as in the SMILES, hydrogens last, ±0.004 eV)

C1CC[C@H]2CCC[C@H]2[C@@H](CCCC2CCC2)CC1

conformer: shape, ΔE (eV)
1: C8-C9-C10-C11 -56°; C9-C10-C11-C12 -177°; C10-C11-C12-C13 67°; C11-C12-C13-C14 176°, 0.000
2: C8-C9-C10-C11 -173°; C9-C10-C11-C12 175°; C10-C11-C12-C13 -179°; C11-C12-C13-C14 69°, 0.029
3: C8-C9-C10-C11 -172°; C9-C10-C11-C12 171°; C10-C11-C12-C13 66°; C11-C12-C13-C14 65°, 0.040
4: C8-C9-C10-C11 -147°; C9-C10-C11-C12 -68°; C10-C11-C12-C13 -66°; C11-C12-C13-C14 -169°, 0.041
5: C8-C9-C10-C11 -166°; C9-C10-C11-C12 171°; C10-C11-C12-C13 178°; C11-C12-C13-C14 -68°, 0.070

C#CN1C[C@]2(CCO)[C@H](C(=O)O)[C@H](NO)[C@H]3CNCO[C@@]312

1: C4-C5-C6-C7 -78°; C5-C6-C7-O8 59°; C6-C7-O8-H29 -83°; C5-C9-C10-O11 -2°; C9-C10-O12-H31 179°; hydrogen bond O8-H···O11 1.98 Å; hydrogen bond N14-H···N3 2.24 Å, 0.000
2: C4-C5-C6-C7 -177°; C5-C6-C7-O8 -45°; C6-C7-O8-H29 -31°; C5-C9-C10-O11 -96°; C9-C10-O12-H31 -178°; hydrogen bond O8-H···O20 1.91 Å; hydrogen bond N14-H···O11 2.15 Å, 0.006
3: C4-C5-C6-C7 -64°; C5-C6-C7-O8 -177°; C6-C7-O8-H29 -60°; C5-C9-C10-O11 -96°; C9-C10-O12-H31 -180°; hydrogen bond N14-H···O11 2.21 Å, 0.012
4: C4-C5-C6-C7 168°; C5-C6-C7-O8 176°; C6-C7-O8-H29 -62°; C5-C9-C10-O11 -110°; C9-C10-O12-H31 -179°; hydrogen bond O15-H···O11 1.94 Å, 0.039
5: C4-C5-C6-C7 -73°; C5-C6-C7-O8 175°; C6-C7-O8-H29 63°; C5-C9-C10-O11 59°; C9-C10-O12-H31 -11°, 0.095

C#CN1C[C@]2(CCO)[C@H](C(=O)O)[C@H](NO)[C@@H]3CNCO[C@@]312

1: C4-C5-C6-C7 177°; C5-C6-C7-O8 -49°; C6-C7-O8-H29 -36°; C5-C9-C10-O11 63°; C9-C10-O12-H31 4°; C13 on C16 equatorial; N3 on C21 axial; C5 on C21 equatorial; hydrogen bond O8-H···O20 2.09 Å; hydrogen bond N14-H···N3 2.11 Å, 0.000
2: C4-C5-C6-C7 179°; C5-C6-C7-O8 -47°; C6-C7-O8-H29 -34°; C5-C9-C10-O11 -26°; C9-C10-O12-H31 177°; C13 on C16 equatorial; N3 on C21 axial; C5 on C21 equatorial; hydrogen bond O8-H···O20 1.95 Å, 0.093
3: C4-C5-C6-C7 -75°; C5-C6-C7-O8 -73°; C6-C7-O8-H29 -74°; C5-C9-C10-O11 -11°; C9-C10-O12-H31 179°; C13 on C16 equatorial; N3 on C21 axial; C5 on C21 equatorial; hydrogen bond N14-H···N3 2.14 Å, 0.202
4: C4-C5-C6-C7 178°; C5-C6-C7-O8 -49°; C6-C7-O8-H29 -37°; C5-C9-C10-O11 69°; C9-C10-O12-H31 2°; hydrogen bond O8-H···O20 2.08 Å; hydrogen bond N14-H···N3 2.14 Å, 0.233
5: C4-C5-C6-C7 -74°; C5-C6-C7-O8 64°; C6-C7-O8-H29 -172°; C5-C9-C10-O11 156°; C9-C10-O12-H31 -176°; C13 on C16 equatorial; N3 on C21 axial; C5 on C21 equatorial; hydrogen bond N14-H···N3 2.14 Å, 0.307

C#CN1C[C@]2(CCO)[C@@H](C(=O)O)[C@H](NO)[C@H]3CNCO[C@]312

1: C4-C5-C6-C7 -30°; C5-C6-C7-O8 -53°; C6-C7-O8-H29 -24°; C5-C9-C10-O11 -22°; C9-C10-O12-H31 -7°; hydrogen bond O8-H···O11 2.00 Å, 0.000
2: C4-C5-C6-C7 67°; C5-C6-C7-O8 67°; C6-C7-O8-H29 179°; C5-C9-C10-O11 -32°; C9-C10-O12-H31 -2°, 0.168
3: C4-C5-C6-C7 43°; C5-C6-C7-O8 73°; C6-C7-O8-H29 -79°; C5-C9-C10-O11 -78°; C9-C10-O12-H31 -179°; hydrogen bond O8-H···N3 2.11 Å, 0.224
4: C4-C5-C6-C7 57°; C5-C6-C7-O8 72°; C6-C7-O8-H29 -174°; C5-C9-C10-O11 -104°; C9-C10-O12-H31 179°, 0.349
5: C4-C5-C6-C7 91°; C5-C6-C7-O8 -89°; C6-C7-O8-H29 59°; C5-C9-C10-O11 123°; C9-C10-O12-H31 2°; hydrogen bond O8-H···N3 2.01 Å, 0.377

C#CN1C[C@]2(CCO)[C@@H](C(=O)O)[C@H](NO)[C@H]3CNCO[C@@]312

1: C4-C5-C6-C7 -59°; C5-C6-C7-O8 -59°; C6-C7-O8-H29 -179°; C5-C9-C10-O11 42°; C9-C10-O12-H31 -176°; C13 on C16 equatorial; N3 on C21 equatorial; C5 on C21 axial, 0.000
2: C4-C5-C6-C7 174°; C5-C6-C7-O8 -53°; C6-C7-O8-H29 -24°; C5-C9-C10-O11 108°; C9-C10-O12-H31 179°; hydrogen bond O8-H···O20 1.87 Å, 0.054
3: C4-C5-C6-C7 172°; C5-C6-C7-O8 -178°; C6-C7-O8-H29 62°; C5-C9-C10-O11 -34°; C9-C10-O12-H31 1°, 0.097
4: C4-C5-C6-C7 -62°; C5-C6-C7-O8 76°; C6-C7-O8-H29 61°; C5-C9-C10-O11 85°; C9-C10-O12-H31 -180°; C13 on C16 axial; N3 on C21 axial; C5 on C21 equatorial, 0.104
5: C4-C5-C6-C7 15°; C5-C6-C7-O8 61°; C6-C7-O8-H29 6°; C5-C9-C10-O11 -60°; C9-C10-O12-H31 180°; hydrogen bond O8-H···O20 1.86 Å, 0.111

COc1coc(S(N)(=O)=O)c1

1: C1-O2-C3-C4 -1°; O5-C6-S7-N8 -65°; C6-S7-N8-H16 -63°, 0.000
2: C1-O2-C3-C4 0°; O5-C6-S7-N8 -65°; C6-S7-N8-H16 123°, 0.014
3: C1-O2-C3-C4 -176°; O5-C6-S7-N8 -64°; C6-S7-N8-H16 -62°, 0.059
4: C1-O2-C3-C4 0°; O5-C6-S7-N8 180°; C6-S7-N8-H16 116°, 0.085